# Calculated electron affinities of radicals (gas phase, 298.15 K, ±0.02 eV)

radical: anion | electron affinity (eV)
- Cc1ccccc1C([NH])=O: Cc1ccccc1C([NH-])=O | 2.988
- Cc1ccccc1C[O]: Cc1ccccc1C[O-] | 2.151